**Calculated enthalpies of isomers of C11H12N10S (isolated molecules, 298.15 K, ±1.3 kJ/mol)**

{"isomer": "CN(C)c1nccc(Nc2nnsn2)c1/N=C/c1cn[nH]n1", "delta_h_relative_to_the_lowest_isomer_listed_kj_per_mol": 0}
{"isomer": "CN(C)c1nccc(Nc2nnsn2)c1/N=C\\c1cn[nH]n1", "delta_h_relative_to_the_lowest_isomer_listed_kj_per_mol": 7}